Geometry (calculated, isolated molecules, Å, at the energy minimum):

51
C19H27NO2S2
H -0.92 -2.43 0.36
C 4.40 -1.57 1.07
C -0.64 -0.96 -1.96
H -4.29 1.11 -2.58
H -3.39 2.03 0.75
O 2.04 -2.18 -0.83
H -1.94 -2.41 -2.86
C -1.64 1.64 -0.44
H -2.65 -0.25 -3.77
C -3.48 0.63 -2.02
H -1.77 4.45 -0.17
H 0.13 -1.66 -2.28
N -0.14 -1.78 0.34
H 3.39 3.00 1.87
C 3.10 1.96 1.87
C -2.44 2.51 0.53
C 4.00 0.99 1.44
H 4.46 -1.65 -0.02
C -0.34 -0.59 -0.51
C 2.33 -0.70 1.88
C 3.58 -2.72 1.67
H 3.64 -3.64 1.09
H -3.95 -1.17 -3.05
H -2.35 -0.30 0.20
C -1.41 0.26 0.16
C 1.83 1.60 2.32
H -1.11 0.40 1.20
S 1.25 -2.64 0.28
H 1.15 2.37 2.67
C 1.44 0.27 2.33
C -2.03 -1.55 -2.19
H -3.49 4.41 0.26
H -1.89 2.64 1.47
H -2.44 -1.96 -1.26
C -3.05 -0.60 -2.81
H 1.55 -2.62 2.58
H -3.93 0.35 -1.06
H 5.42 -1.55 1.46
H -0.51 -0.07 -2.58
C -2.67 3.84 -0.17
H -0.67 2.12 -0.59
C 3.61 -0.35 1.46
H 0.46 -0.02 2.68
C -2.39 1.69 -1.79
O 0.89 -4.02 0.40
S -3.12 3.38 -1.87
H 0.61 -0.04 -0.47
H 3.92 -2.94 2.68
H -1.68 1.64 -2.62
H 4.99 1.27 1.11
C 2.13 -2.18 1.77

Structure: O=S(=O)(N[C@H]1CCCC[C@H]2SCC[C@H]2C1)[C@H]1CCc2ccccc21

51
C19H27NO2S2
C 1.11 -3.01 0.17
C -3.14 -2.03 -1.66
H 1.12 3.49 0.61
H -2.64 1.44 -0.98
C -0.74 -2.03 -1.64
C -0.23 -2.95 0.53
S -1.87 0.24 -2.65
H 1.49 -0.34 0.53
O -0.63 0.55 -3.29
H -0.18 -0.54 3.12
H 0.92 -1.74 -2.98
C 1.52 -2.59 -1.10
H 3.13 2.71 -1.03
H -0.38 1.06 3.86
H 2.06 1.21 4.23
H -3.96 -1.32 -1.71
H -2.87 -1.45 0.43
H 2.57 -2.65 -1.36
O -3.12 0.64 -3.22
C -1.91 -1.54 -2.45
C -2.65 -2.30 -0.22
N -1.86 0.80 -1.11
C -1.16 -2.46 -0.39
H 2.00 1.46 -1.45
C 2.75 1.42 0.59
C -0.26 2.65 -0.85
H 3.04 2.15 1.35
H 3.65 0.87 0.33
H -1.08 -0.10 1.11
H 1.84 -3.38 0.87
H 1.31 4.06 -1.02
C 0.52 1.07 1.88
H 1.62 -0.42 4.75
H -1.90 -1.89 -3.48
H -0.55 -3.28 1.51
H -0.33 2.71 -1.94
H 0.16 0.55 -0.89
C 1.12 3.16 -0.43
S 2.66 -0.46 2.59
C 0.28 0.44 3.25
C -0.60 1.22 -0.47
C -0.73 0.93 1.02
C 0.60 -2.09 -2.01
C 1.78 0.43 1.25
H -1.04 3.31 -0.45
C 2.27 2.17 -0.66
H 0.75 2.13 2.05
H -3.12 -3.18 0.21
H -3.47 -2.96 -2.11
C 1.64 0.26 3.90
H -1.53 1.56 1.43

Structure: O=S(=O)(N[C@H]1CCCC[C@H]2SCC[C@@H]2C1)[C@@H]1CCc2ccccc21

51
C19H27NO2S2
H -2.29 -0.49 -0.67
C -1.63 1.46 2.76
H -1.78 -2.76 0.77
C -3.40 -1.98 1.98
H -2.96 0.82 1.20
H -1.22 2.75 -1.31
C 2.99 0.34 -0.06
N -0.22 0.61 -2.10
C 2.12 -1.08 -3.43
H -4.03 -1.82 1.10
H 0.39 0.85 -0.16
H -0.41 -0.58 1.72
H 0.31 1.44 1.84
H -0.04 2.87 2.75
H 1.45 -0.88 -4.26
C -1.93 -2.09 1.61
C -0.82 2.93 0.77
H -1.39 -2.49 2.46
H 2.42 -2.10 2.23
H 0.48 -2.17 -2.47
H 3.36 1.36 -0.14
S -3.48 -0.54 3.06
H 0.09 3.44 0.45
H -3.77 -2.86 2.51
H 3.31 0.19 2.05
O 0.80 1.61 -4.10
H 3.07 -1.43 -3.84
O 1.46 2.49 -1.87
C 1.99 -2.27 0.13
S 1.08 1.39 -2.72
C 2.95 -0.31 1.17
C 2.45 -1.61 1.26
C 1.57 -2.13 -2.44
H -0.99 0.68 -2.75
C -1.29 -0.46 -0.22
C 2.52 -0.33 -1.19
C -2.34 0.37 1.97
H -0.74 -1.31 -0.63
C -1.33 2.11 -0.43
H -1.55 3.70 1.00
C -0.56 0.80 -0.68
C -0.48 2.16 2.05
C -1.41 -0.67 1.29
H -1.24 1.01 3.68
H 1.94 -3.13 -2.66
H -2.37 2.20 3.07
C 2.40 0.18 -2.60
H -2.39 1.90 -0.33
H 1.60 -3.28 0.21
H 3.27 0.74 -2.94
C 2.03 -1.63 -1.10

Structure: O=S(=O)(N[C@H]1CCCC[C@@H]2SCC[C@H]2C1)[C@@H]1CCc2ccccc21

30
C10H12ClN7
C 0.14 -0.76 1.72
N -0.06 -2.19 1.63
H 0.57 -2.65 -0.31
H -0.61 2.61 0.36
C 0.99 -2.63 0.69
H -1.48 0.12 2.54
H 0.11 -2.59 2.54
H 1.10 0.62 2.86
H 0.66 4.14 -1.18
H 2.79 -1.91 1.37
H 1.35 -3.62 0.94
H 1.27 3.37 -3.44
N -0.98 0.12 1.66
H -2.26 -1.25 0.65
C -0.33 2.32 -0.64
Cl -3.35 0.82 0.81
H -1.77 -1.93 -1.55
N -1.30 -0.04 -0.66
N -0.69 -0.57 -2.77
N 1.23 -0.36 2.61
C -0.26 0.71 -2.46
C -0.63 1.07 -1.16
H 1.64 0.49 0.60
N 2.08 -1.64 0.70
C 0.37 3.15 -1.50
C 1.45 -0.43 1.14
N 0.42 1.51 -3.29
C -1.30 -0.97 -1.69
C 0.72 2.71 -2.78
C -1.90 -0.22 0.61

Structure: Cl[C@H](N[C@@]12NCN[C@@H]1N2)n1cnc2ncccc21

19
C8H9ClO
O 0.79 0.30 -1.74
C 0.86 -1.75 -0.88
H -0.78 3.23 1.61
C -0.22 0.16 0.46
H -1.11 1.73 2.48
H 1.73 -0.04 -3.55
C -0.53 -0.76 1.60
H 1.92 -2.62 -2.67
H 0.38 -1.11 2.09
H -1.06 -1.65 1.23
C -1.18 2.22 1.52
H 0.73 -2.58 -0.20
C 1.41 -0.51 -2.63
H -1.16 -0.29 2.35
C 0.46 -0.47 -0.66
C -0.52 1.47 0.43
C 1.48 -1.78 -2.16
H -0.28 2.03 -0.47
Cl -2.94 2.43 1.19

Structure: C/C(=C\CCl)c1ccco1

18
C6H7FN2O2
H -1.61 2.27 -2.03
C -0.53 2.33 -2.01
H 2.11 1.52 -1.52
C -0.49 -1.60 2.13
C -0.58 0.22 -0.48
C 0.48 -0.52 0.08
H -0.23 3.30 -1.61
F -0.06 2.28 -3.32
H -0.88 -2.44 3.75
N 1.36 1.02 -1.07
C 0.44 -1.73 0.95
O -1.37 -0.80 2.27
O -0.23 -2.56 3.04
H 1.44 -1.96 1.30
C 0.03 1.21 -1.22
N 1.66 -0.03 -0.29
H 0.09 -2.60 0.39
H -1.64 0.08 -0.34

Structure: O=C(O)Cc1cc(CF)[nH]n1